Computed molecules in contact (isolated molecules, best geometry found, against the relaxed molecules far apart, from a machine-learned potential, ±0.1 kcal/mol)

pair                              binding energy (kcal/mol)
CSSC with FF                      2.0
C=CCCOC with C=C                  2.4
O/N=C/CF with c1ccccc1            4.5
CC(=N)C#N with CF                 4.6
[SiH3]C=C=CCl with CC(N)=O        5.1
SC1=NNCC1 with CC=O               5.8
CO with CCO                       6.4
O=S(=O)(O)C[SiH3] with C#N        8.1
c1cc[nH]c1 with NC=O              8.9
C[C@@H](C#N)C=O with CNC(C)=O     9.0
NC[C@@H](F)Cl with O=c1cccc[nH]1  10.0
O=C[O-] with CC#N                 16.8

12
CSSC and FF, binding energy 2.0 kcal/mol
C 1.6873 -0.8958 0.1742
S 0.2206 -1.4376 -0.7320
S -1.2199 -1.4011 0.6999
C -1.7574 0.3249 0.6731
H 2.5086 -0.9014 -0.5410
H 1.5520 0.1129 0.5552
H 1.9006 -1.5848 0.9859
H -2.5546 0.4051 1.4107
H -0.9435 0.9893 0.9502
H -2.1387 0.5847 -0.3097
F 0.4680 2.5888 -2.1116
F 0.2771 1.2149 -1.7549

22
C=CCCOC and C=C, binding energy 2.4 kcal/mol
C 2.5188 -0.7558 -1.4469
C 1.7361 0.2679 -1.1101
C 0.5965 0.7640 -1.9439
C -0.7415 0.6464 -1.2385
O -0.7143 1.4444 -0.0735
C -1.9557 1.4161 0.5935
H 3.3270 -1.0799 -0.8070
H 2.3732 -1.2937 -2.3751
H 1.9070 0.7856 -0.1740
H 0.7517 1.8151 -2.1976
H 0.5481 0.2000 -2.8771
H -0.9416 -0.3983 -0.9684
H -1.5483 0.9849 -1.8997
H -2.7499 1.8194 -0.0419
H -2.2224 0.3962 0.8862
H -1.8624 2.0318 1.4837
C 0.1524 -1.3539 1.8040
C -0.4948 -1.6621 2.9260
H 0.1766 -0.3423 1.4224
H 0.6796 -2.1045 1.2317
H -0.5186 -2.6729 3.3077
H -1.0175 -0.9084 3.4986

21
O/N=C/CF and c1ccccc1, binding energy 4.5 kcal/mol
O -1.2620 -0.1936 -0.7406
N -0.3376 0.2714 -1.6635
C -0.6694 -0.0492 -2.8510
C 0.2054 0.4058 -3.9629
F 0.6678 -0.6971 -4.6709
H -0.8819 0.0769 0.1036
H -1.5611 -0.6345 -3.0558
H 1.0594 0.9496 -3.5669
H -0.3425 1.0305 -4.6679
C 0.9277 -1.3014 1.8943
C -0.2826 -1.2801 2.5811
C -0.9487 -0.0752 2.7805
C -0.4030 1.1101 2.2932
C 0.8071 1.0879 1.6047
C 1.4716 -0.1188 1.4049
H 1.4405 -2.2386 1.7330
H -0.7078 -2.2004 2.9547
H -1.8902 -0.0583 3.3106
H -0.9213 2.0464 2.4441
H 1.2249 2.0052 1.2158
H 2.4037 -0.1365 0.8589